Distorted molecules, calculated positions (Å) and forces (meV/Å, ±9). Atoms in the order of the SMILES, hydrogens last

C=C(CO/C=C/C(C)C)NC(C)=O:

Energy above the relaxed shape: 240 meV

atom  x (Å)   y (Å)   z (Å)   Fx (meV/Å)  Fy (meV/Å)  Fz (meV/Å)
C1    1.443   -2.270  -0.297  -9          20          18
C2    1.083   -1.514  0.745   27          -54         -29
C3    -0.210  -1.753  1.486   3           35          -10
O4    -0.807  -0.559  1.970   -7          5           -9
C5    -1.416  0.246   1.046   5           -15         -3
C6    -1.461  0.089   -0.276  -6          -9          -1
C7    -2.180  1.053   -1.174  -4          -12         11
C8    -1.197  1.721   -2.133  -3          21          8
C9    -3.284  0.341   -1.952  -15         -32         48
N10   1.833   -0.490  1.330   186         210         174
C11   3.078   -0.051  0.960   600         653         -269
C12   3.649   1.150   1.736   -3681       -3001       3543
O13   3.729   -0.559  0.070   -67         -209        -60
H14   0.745   -3.019  -0.645  -1          4           2
H15   2.396   -2.162  -0.782  1           -5          3
H16   -0.013  -2.337  2.384   3           -14         9
H17   -0.905  -2.302  0.849   10          5           1
H18   -1.894  1.081   1.541   3           1           1
H19   -0.955  -0.739  -0.758  3           4           4
H20   -2.638  1.826   -0.551  -3          7           5
H21   -0.432  2.273   -1.589  3           0           -4
H22   -1.712  2.409   -2.803  -1          2           2
H23   -0.695  0.969   -2.744  12          -15         -18
H24   -3.812  1.036   -2.604  -8          16          -16
H25   -4.007  -0.118  -1.277  24          19          -26
H26   -2.858  -0.447  -2.576  -1          -2          -5
H27   1.342   0.042   2.028   -17         29          19
H28   4.260   1.698   1.166   2215        1972        -2101
H29   4.171   0.706   2.621   -109        489         -790
H30   2.799   1.728   2.180   836         -118        -507

C=CCBOc1ccccc1:

Energy above the relaxed shape: 354 meV

atom  x (Å)   y (Å)   z (Å)   Fx (meV/Å)  Fy (meV/Å)  Fz (meV/Å)
C1    -1.303  -3.856  -1.110  -50         18          -3
C2    -1.312  -2.924  -0.158  72          -18         -128
C3    -0.174  -2.656  0.775   1683        872         -5421
B4    0.403   -1.199  0.745   46          33          -143
O5    -0.261  -0.252  0.038   13          30          6
C6    0.131   1.069   0.002   -3          -18         8
C7    0.426   1.767   1.165   -6          15          -25
C8    0.785   3.108   1.078   6           -13         39
C9    0.842   3.744   -0.156  0           3           -12
C10   0.533   3.033   -1.312  -3          2           -28
C11   0.172   1.693   -1.237  1           -13         17
H12   -2.147  -3.993  -1.772  4           -9          16
H13   -0.448  -4.505  -1.253  10          5           -5
H14   -2.184  -2.289  -0.054  -21         7           4
H15   -0.453  -2.805  1.689   -1780       -967        5756
H16   0.636   -3.371  0.610   33          42          -103
H17   1.395   -0.896  1.339   -9          3           11
H18   0.368   1.268   2.122   3           -3          10
H19   1.016   3.655   1.981   -2          1           -3
H20   1.119   4.785   -0.219  4           12          3
H21   0.571   3.521   -2.275  -1          -4          6
H22   -0.075  1.123   -2.120  0           -1          -7

FC(F)(F)c1ccc([SiH2]CBr)cc1:

Energy above the relaxed shape: 7851 meV

atom  x (Å)   y (Å)   z (Å)   Fx (meV/Å)  Fy (meV/Å)  Fz (meV/Å)
F1    -3.416  2.396   0.085   -447        -3178       1050
C2    -3.375  0.999   0.020   55          -2430       -2607
F3    -4.200  0.158   0.735   290         2383        2317
F4    -3.896  0.649   -1.163  -189        1688        -1920
C5    -1.968  0.324   0.026   -3938       16108       12220
C6    -1.767  -0.600  -0.676  5651        -13470      -9224
C7    -0.367  -1.098  -0.557  3128        2057        200
C8    0.691   -0.282  0.342   -5797       -2343       -2525
Si9   2.307   -0.914  0.410   2848        -3722       3752
C10   3.522   -0.409  -0.764  -570        7471        -1147
Br11  2.885   -0.523  -2.517  -514        -1108       -1894
C12   0.206   0.696   1.238   -11740      -7917       -11958
C13   -1.146  1.043   1.056   1806        -1964       -1386
H14   -2.487  -1.074  -1.419  1185        764         1279
H15   0.177   -1.816  -1.309  -1588       1204        1614
H16   2.599   -2.458  0.156   -1056       1183        432
H17   2.778   -0.689  2.003   -412        -77         -2202
H18   4.540   -0.488  -0.697  2331        -1137       223
H19   3.522   0.949   -0.861  8           -3483       1233
H20   0.735   1.090   1.775   9993        7694        10518
H21   -1.455  1.886   1.630   -1044       280         22

CC[C@@H]1C=CCC[C@@H]1CC(=O)O:

Energy above the relaxed shape: 411 meV

atom  x (Å)   y (Å)   z (Å)   Fx (meV/Å)  Fy (meV/Å)  Fz (meV/Å)
C1    -2.931  -0.067  0.686   -768        1147        712
C2    -1.958  -1.089  0.196   1056        348         -735
C3    -0.909  -0.502  -0.795  126         227         1143
C4    0.002   -1.581  -1.322  -1882       -112        143
C5    1.269   -1.431  -1.617  501         2251        870
C6    1.996   -0.096  -1.404  -38         -1641       -969
C7    1.045   1.027   -1.174  -1335       1279        -303
C8    -0.080  0.656   -0.155  214         -435        -1393
C9    0.507   0.250   1.171   -69         853         944
C10   1.282   1.366   1.836   -1555       3179        -952
O11   1.041   2.582   1.630   996         -3212       755
O12   2.198   0.943   2.709   -146        -463        -293
H13   -3.462  0.474   -0.112  342         -294        -23
H14   -2.449  0.729   1.300   -269        -625        -298
H15   -3.724  -0.522  1.293   263         71          10
H16   -2.448  -1.850  -0.358  -792        -758        -513
H17   -1.497  -1.625  1.020   299         127         191
H18   -1.499  -0.096  -1.629  173         80          73
H19   -0.494  -2.530  -1.501  132         -127        4
H20   1.810   -2.253  -1.939  1123        -1367       -710
H21   2.625   0.036   -2.287  -55         391         -22
H22   2.693   -0.221  -0.600  455         -12         697
H23   1.544   1.961   -0.855  -110        -505        -102
H24   0.523   1.273   -2.138  439         -183        724
H25   -0.728  1.517   -0.023  54          115         74
H26   1.167   -0.577  1.110   500         -957        -244
H27   -0.271  -0.035  1.890   74          75          -95
H28   2.601   1.728   3.070   272         550         310